Vibrations, calculated (isolated molecules, harmonic):

CN(C)CNC(=O)CP(=O)(O)O, C5H13N2O4P:

Vibrational wavenumbers, cm⁻¹: 28, 43, 71, 99, 113, 163, 227, 257, 262, 272, 279, 296, 311, 369, 389, 404, 432, 454, 479, 510, 593, 656, 683, 720, 807, 846, 864, 891, 915, 975, 1014, 1053, 1062, 1072, 1085, 1125, 1128, 1188, 1192, 1232, 1240, 1314, 1321, 1335, 1380, 1406, 1446, 1452, 1468, 1487, 1490, 1502, 1519, 1533, 1565, 1704, 2954, 2981, 3073, 3074, 3080, 3087, 3123, 3136, 3140, 3152, 3462, 3649, 3848
Zero-point energy: 535 kJ/mol
Entropy at 298.15 K (vibrations below 60 cm^-1 counted as 60): 484.2 J/(mol K)
Rotational constants (GHz): 1.605, 0.446, 0.423

CC(=O)N([C@H](C)[C@@H]1CCNCOCC1)[C@@H]1C[C@H](S)[C@H]1C(F)F, C15H26F2N2O2S:

Vibrational wavenumbers, cm⁻¹: 28, 34, 41, 53, 70, 73, 82, 103, 109, 138, 166, 177, 192, 197, 198, 214, 222, 225, 238, 257, 275, 301, 321, 331, 349, 382, 391, 401, 449, 470, 484, 486, 516, 549, 553, 579, 615, 639, 650, 659, 682, 760, 772, 805, 820, 852, 875, 906, 917, 940, 951, 960, 965, 1003, 1009, 1014, 1021, 1038, 1042, 1056, 1063, 1067, 1090, 1107, 1110, 1127, 1135, 1145, 1153, 1158, 1187, 1194, 1211, 1212, 1228, 1244, 1249, 1258, 1264, 1277, 1287, 1305, 1309, 1315, 1347, 1348, 1370, 1374, 1380, 1385, 1392, 1395, 1408, 1413, 1415, 1416, 1418, 1432, 1442, 1477, 1480, 1486, 1489, 1495, 1496, 1500, 1504, 1510, 1511, 1520, 1521, 1710, 2704, 3004, 3010, 3025, 3027, 3033, 3040, 3045, 3048, 3060, 3064, 3080, 3083, 3090, 3094, 3096, 3103, 3108, 3109, 3119, 3119, 3137, 3138, 3153, 3169, 3576
Zero-point energy: 1078 kJ/mol
Entropy at 298.15 K (vibrations below 60 cm^-1 counted as 60): 665.2 J/(mol K)
Rotational constants (GHz): 0.368, 0.174, 0.142

C[Si](C)(C)/C=C\C=C/N, C7H15NSi:

Vibrational wavenumbers, cm⁻¹: 34, 70, 90, 139, 151, 159, 168, 174, 187, 211, 227, 250, 268, 385, 478, 500, 582, 606, 668, 676, 700, 700, 706, 716, 779, 782, 790, 862, 864, 879, 955, 1002, 1013, 1095, 1179, 1257, 1287, 1288, 1295, 1318, 1382, 1457, 1458, 1460, 1461, 1470, 1471, 1478, 1605, 1655, 1702, 3026, 3027, 3027, 3103, 3107, 3108, 3109, 3110, 3116, 3116, 3127, 3185, 3205, 3587, 3695
Zero-point energy: 537 kJ/mol
Entropy at 298.15 K (vibrations below 60 cm^-1 counted as 60): 471.5 J/(mol K)
Rotational constants (GHz): 2.693, 0.603, 0.583

C[Si](C)(C)/C=C\C=C\N, C7H15NSi:

Vibrational wavenumbers, cm⁻¹: 41, 77, 112, 135, 145, 152, 164, 167, 203, 209, 222, 249, 274, 369, 450, 481, 568, 588, 619, 675, 696, 698, 707, 716, 777, 783, 848, 861, 862, 880, 949, 1014, 1046, 1119, 1217, 1252, 1286, 1286, 1294, 1340, 1341, 1416, 1457, 1460, 1460, 1469, 1470, 1478, 1609, 1657, 1711, 3026, 3026, 3027, 3103, 3107, 3108, 3110, 3111, 3114, 3114, 3127, 3155, 3174, 3574, 3685
Zero-point energy: 536 kJ/mol
Entropy at 298.15 K (vibrations below 60 cm^-1 counted as 60): 471.2 J/(mol K)
Rotational constants (GHz): 2.493, 0.615, 0.584

COC[C@H]1C=CC2=CC=C[C@H]21, C10H12O:

Vibrational wavenumbers, cm⁻¹: 64, 87, 108, 158, 218, 235, 287, 342, 412, 434, 550, 575, 645, 693, 709, 769, 806, 828, 848, 861, 898, 944, 954, 976, 1002, 1013, 1060, 1062, 1091, 1112, 1146, 1161, 1179, 1189, 1224, 1233, 1246, 1265, 1297, 1328, 1343, 1371, 1385, 1417, 1480, 1500, 1510, 1523, 1546, 1584, 1644, 2973, 2994, 3012, 3014, 3049, 3074, 3139, 3201, 3208, 3218, 3228, 3228
Zero-point energy: 512 kJ/mol
Entropy at 298.15 K (vibrations below 60 cm^-1 counted as 60): 408.5 J/(mol K)
Rotational constants (GHz): 2.019, 0.796, 0.675